Computed vibrations (isolated molecules, harmonic)

CC(C)COc1cccc(C=O)c1, C11H14O2:

Vibrational wavenumbers, cm⁻¹: 42, 47, 82, 114, 150, 175, 209, 223, 251, 261, 266, 316, 402, 428, 447, 452, 505, 571, 598, 658, 696, 772, 802, 857, 890, 911, 935, 941, 971, 993, 994, 994, 1012, 1019, 1077, 1102, 1169, 1170, 1190, 1197, 1215, 1286, 1297, 1308, 1338, 1366, 1382, 1408, 1418, 1420, 1434, 1486, 1496, 1498, 1511, 1515, 1520, 1527, 1641, 1648, 1752, 2936, 2999, 3030, 3031, 3038, 3056, 3102, 3107, 3118, 3131, 3182, 3197, 3211, 3224
Zero-point energy: 6.182 eV
Entropy at 298.15 K (vibrations below 60 cm^-1 counted as 60): 471.4 J/(mol K)
Rotational constants (GHz): 1.362, 0.406, 0.323

NCCBOC(F)(F)F, C3H7BF3NO:

Vibrational wavenumbers, cm⁻¹: 31, 52, 106, 123, 159, 224, 306, 335, 438, 440, 516, 601, 634, 675, 762, 860, 861, 914, 924, 990, 1015, 1070, 1096, 1132, 1226, 1234, 1264, 1306, 1311, 1319, 1368, 1414, 1473, 1528, 1660, 2663, 3013, 3048, 3087, 3104, 3503, 3591
Zero-point energy: 3.185 eV
Entropy at 298.15 K (vibrations below 60 cm^-1 counted as 60): 407.7 J/(mol K)
Rotational constants (GHz): 3.149, 0.867, 0.819

N#C[C@@H](C=O)/C=C\[N+](=O)[O-], C5H4N2O3:

Vibrational wavenumbers, cm⁻¹: 25, 68, 98, 127, 163, 198, 259, 351, 385, 472, 516, 583, 638, 731, 746, 831, 836, 945, 973, 1006, 1040, 1105, 1236, 1249, 1270, 1375, 1402, 1417, 1594, 1709, 1800, 2298, 2983, 3076, 3194, 3260
Zero-point energy: 2.477 eV
Entropy at 298.15 K (vibrations below 60 cm^-1 counted as 60): 409.2 J/(mol K)
Rotational constants (GHz): 2.756, 0.831, 0.737